Calculated positions (Å), relaxed molecules. Atoms in no particular order

atom,x (Å),y (Å),z (Å)
C1,-1.778,-0.214,-2.096
H2,0.034,2.389,-1.104
C3,0.240,1.397,-0.695
C4,-2.163,0.711,-0.946
H5,3.567,-1.046,1.413
C6,-1.388,-1.808,3.443
C7,-1.011,0.913,0.018
H8,-3.024,0.320,-0.402
O9,-0.772,-0.382,0.639
C10,2.714,-0.938,2.072
H11,2.649,-1.797,2.737
O12,0.204,0.679,2.758
C13,-0.532,0.289,-2.816
C14,0.636,0.455,-1.836
H15,-0.733,1.257,-3.283
H16,0.869,-0.521,-1.403
H17,-1.273,-1.011,4.175
O18,-0.258,-1.836,2.563
P19,0.182,-0.488,1.882
H20,-2.302,-1.658,2.871
H21,-0.245,-0.397,-3.614
H22,1.060,1.506,0.013
C23,2.808,1.375,-3.083
H24,-1.279,1.608,0.814
H25,-2.608,-0.294,-2.799
H26,2.796,-0.023,2.651
H27,-2.441,1.694,-1.335
H28,-1.592,-1.215,-1.703
O29,1.555,-0.886,1.228
H30,3.669,1.746,-3.581
H31,-1.419,-2.772,3.937
C32,1.834,0.947,-2.515

Bonds of each atom but hydrogen, with their lengths:
C1: C4 1.525, C13 1.524, H25 1.091, H28 1.091
C3: H2 1.093, C7 1.519, C14 1.532, H22 1.089
C4: C1 1.525, C7 1.516, H8 1.091, H27 1.093
C6: H17 1.088, O18 1.433, H20 1.089, H31 1.084
C7: C3 1.519, C4 1.516, O9 1.456, H24 1.090
O9: C7 1.456, P19 1.570
C10: H5 1.083, H11 1.088, H26 1.086, O29 1.435
O12: P19 1.459
C13: C1 1.524, C14 1.534, H15 1.093, H21 1.091
C14: C3 1.532, C13 1.534, H16 1.093, C32 1.462
O18: C6 1.433, P19 1.573
P19: O9 1.570, O12 1.459, O18 1.573, O29 1.572
C23: H30 1.062, C32 1.206
O29: C10 1.435, P19 1.572
C32: C14 1.462, C23 1.206

Double bond: O12=P19
Triple bond: C23#C32

C7 [C@@H]: H24, O9, C3 clockwise seen from C4

SMILES: C#C[C@@H]1CCC[C@@H](OP(=O)(OC)OC)C1

Atoms in the order of the SMILES: C23, C32, C14, C13, C1, C4, C7, O9, P19, O12, O18, C6, O29, C10, C3

atom,x (Å),y (Å),z (Å)
C1,0.304,0.371,-1.469
H2,1.293,0.274,1.304
H3,-1.306,1.623,-0.976
C4,-0.588,0.899,-0.611
H5,-0.301,-0.397,-5.030
C6,-0.318,-0.589,-3.960
S7,0.332,0.886,-3.144
C8,0.701,-0.006,3.831
H9,0.309,-1.452,-3.744
H10,1.631,0.521,3.660
H11,0.368,-1.161,0.863
C12,-0.051,-0.421,2.813
H13,-0.982,-0.942,3.002
H14,-1.339,-0.784,-3.640
H15,1.051,-0.342,-1.149
N16,-0.718,0.588,0.724
H17,-1.106,1.321,1.292
H18,0.412,-0.189,4.856
C19,0.307,-0.200,1.379

Bonds of each atom but hydrogen, with their lengths:
C1: C4 1.346, S7 1.753, H15 1.081
C4: C1 1.346, H3 1.083, N16 1.377
C6: H5 1.087, S7 1.807, H9 1.088, H14 1.088
S7: C1 1.753, C6 1.807
C8: H10 1.083, C12 1.332, H18 1.081
C12: C8 1.332, H13 1.083, C19 1.494
N16: C4 1.377, H17 1.005, C19 1.449
C19: H2 1.097, H11 1.092, C12 1.494, N16 1.449

Double bonds: C1=C4, C8=C12

C4=C1 E: N16 and S7 on opposite sides

SMILES: C=CCN/C=C/SC

Atoms in the order of the SMILES: C8, C12, C19, N16, C4, C1, S7, C6